Bond dissociation enthalpies, calculated (isolated molecules, 298.15 K, some bonds left out, ±1.9 kJ/mol):

COCC(O)(OC)OC

bond	radicals formed	bond dissociation enthalpy (kJ/mol)
C-O	[CH3] + COC(O)(C[O])OC	350.4
C-O	C[O] + [CH2]C(O)(OC)OC	362.9
C-C	[CH2]OC + CO[C](O)OC	357.8
C-O	COC[C](OC)OC + [OH]	429.9
C-O	COC[C](O)OC + C[O]	382.5
C-O	COCC([O])(O)OC + [CH3]	358.4
C-H	[CH2]OCC(O)(OC)OC + [H]	404.0
C-H	CO[CH]C(O)(OC)OC + [H]	402.9
C-H	[CH2]OC(O)(COC)OC + [H]	404.0

COCC(O)OC

bond	radicals formed	bond dissociation enthalpy (kJ/mol)
C-O	[CH3] + COC(O)C[O]	349.5
C-O	C[O] + [CH2]C(O)OC	362.4
C-C	[CH2]OC + CO[CH]O	359.5
C-O	CO[CH]COC + [OH]	417.2
C-O	COC[CH]O + C[O]	372.8
C-O	COCC([O])O + [CH3]	345.7
C-H	[CH2]OCC(O)OC + [H]	405.0
C-H	CO[CH]C(O)OC + [H]	405.9
C-H	COC[C](O)OC + [H]	399.6
O-H	COCC([O])OC + [H]	444.3
C-H	[CH2]OC(O)COC + [H]	406.2

COCCC(O)OC

bond	radicals formed	bond dissociation enthalpy (kJ/mol)
C-O	[CH3] + COC(O)CC[O]	354.0
C-O	C[O] + [CH2]CC(O)OC	368.0
C-C	[CH2]OC + [CH2]C(O)OC	378.0
C-C	[CH2]COC + CO[CH]O	386.6
C-O	CO[CH]CCOC + [OH]	425.0
C-O	COCC[CH]O + C[O]	376.4
C-O	COCCC([O])O + [CH3]	357.5
C-H	[CH2]OCCC(O)OC + [H]	406.0
C-H	CO[CH]CC(O)OC + [H]	405.3
C-H	COC[CH]C(O)OC + [H]	428.7
C-H	COCC[C](O)OC + [H]	398.9
O-H	COCCC([O])OC + [H]	448.6
C-H	[CH2]OC(O)CCOC + [H]	405.1

C#CC(O)C(C)=O

bond	radicals formed	bond dissociation enthalpy (kJ/mol)
C-C	[C]#C + CC(=O)[CH]O	430.4
C-O	C#C[CH]C(C)=O + [OH]	326.8
C-C	C#C[CH]O + C[C]=O	286.7
C-C	C#CC(O)[C]=O + [CH3]	371.3
C-H	[C]#CC(O)C(C)=O + [H]	557.0
C-H	C#C[C](O)C(C)=O + [H]	303.8
O-H	C#CC([O])C(C)=O + [H]	454.1
C-H	C#CC(O)C([CH2])=O + [H]	403.0